Conformers (calculated, isolated molecules, atoms numbered as in the SMILES, hydrogens last, from a machine-learned potential, ±0.4 kJ/mol):

NNc1cncc2n[nH]cc12:

conformer: shape | relative energy (kJ/mol)
1: H12-N1-N2-C3 -34°; N1-N2-C3-C4 -19° | 0.00
2: H12-N1-N2-C3 -155°; N1-N2-C3-C4 -145° | 2.86
3: H12-N1-N2-C3 -93°; N1-N2-C3-C4 -133° | 7.10
4: H12-N1-N2-C3 -90°; N1-N2-C3-C4 -14° | 7.71
5: H12-N1-N2-C3 -69°; N1-N2-C3-C4 13° | 20.84

C=C[C@H](OC/C=C/S(C)(=O)=O)c1ccc(F)cc1:

1: C1-C2-C3-O4 6°; C2-C3-O4-C5 88°; C3-O4-C5-C6 83°; O4-C5-C6-C7 5°; C6-C7-S8-C9 -119° | 0.00
2: C1-C2-C3-O4 -119°; C2-C3-O4-C5 73°; C3-O4-C5-C6 -180°; O4-C5-C6-C7 1°; C6-C7-S8-C9 -114° | 1.95
3: C1-C2-C3-O4 -122°; C2-C3-O4-C5 70°; C3-O4-C5-C6 -179°; O4-C5-C6-C7 -1°; C6-C7-S8-C9 -115° | 2.45
4: C1-C2-C3-O4 132°; C2-C3-O4-C5 156°; C3-O4-C5-C6 79°; O4-C5-C6-C7 -133°; C6-C7-S8-C9 -110° | 3.81
5: C1-C2-C3-O4 -125°; C2-C3-O4-C5 161°; C3-O4-C5-C6 80°; O4-C5-C6-C7 -135°; C6-C7-S8-C9 -112° | 5.84

C=C[C@H](OC/C=C\S(C)(=O)=O)c1ccc(F)cc1:

1: C1-C2-C3-O4 9°; C2-C3-O4-C5 179°; C3-O4-C5-C6 -157°; O4-C5-C6-C7 63°; C6-C7-S8-C9 -91° | 0.00
2: C1-C2-C3-O4 0°; C2-C3-O4-C5 170°; C3-O4-C5-C6 -178°; O4-C5-C6-C7 165°; C6-C7-S8-C9 -107° | 1.96
3: C1-C2-C3-O4 -125°; C2-C3-O4-C5 158°; C3-O4-C5-C6 76°; O4-C5-C6-C7 -126°; C6-C7-S8-C9 -88° | 2.86
4: C1-C2-C3-O4 -125°; C2-C3-O4-C5 156°; C3-O4-C5-C6 75°; O4-C5-C6-C7 -128°; C6-C7-S8-C9 175° | 6.30
5: C1-C2-C3-O4 -115°; C2-C3-O4-C5 -60°; C3-O4-C5-C6 -148°; O4-C5-C6-C7 144°; C6-C7-S8-C9 -84° | 7.83

C=CC(=O)/C=C/[C@H](O)C(C)(C)C:

1: C1-C2-C3-O4 -170°; C2-C3-C5-C6 -170°; C5-C6-C7-O8 13°; C6-C7-O8-H19 60°; C6-C7-C9-C10 -57° | 0.00
2: C1-C2-C3-O4 -178°; C2-C3-C5-C6 -178°; C5-C6-C7-O8 5°; C6-C7-O8-H19 172°; C6-C7-C9-C10 61° | 0.99
3: C1-C2-C3-O4 1°; C2-C3-C5-C6 -178°; C5-C6-C7-O8 5°; C6-C7-O8-H19 171°; C6-C7-C9-C10 61° | 1.25
4: C1-C2-C3-O4 -7°; C2-C3-C5-C6 -8°; C5-C6-C7-O8 11°; C6-C7-O8-H19 59°; C6-C7-C9-C10 -174° | 2.48
5: C1-C2-C3-O4 152°; C2-C3-C5-C6 -30°; C5-C6-C7-O8 -124°; C6-C7-O8-H19 61°; C6-C7-C9-C10 -61° | 5.91

C=CC(=O)/C=C\[C@H](O)C(C)(C)C:

1: C1-C2-C3-O4 -170°; C2-C3-C5-C6 -154°; C5-C6-C7-O8 -77°; C6-C7-O8-H19 70°; C6-C7-C9-C10 -176°; hydrogen bond O8-H···O4 2.00 Å | 0.00
2: C1-C2-C3-O4 -2°; C2-C3-C5-C6 -174°; C5-C6-C7-O8 28°; C6-C7-O8-H19 -49°; C6-C7-C9-C10 69°; hydrogen bond O8-H···O4 1.74 Å | 2.97
3: C1-C2-C3-O4 -167°; C2-C3-C5-C6 -164°; C5-C6-C7-O8 23°; C6-C7-O8-H19 -51°; C6-C7-C9-C10 -171°; hydrogen bond O8-H···O4 1.77 Å | 4.97
4: C1-C2-C3-O4 0°; C2-C3-C5-C6 169°; C5-C6-C7-O8 -134°; C6-C7-O8-H19 69°; C6-C7-C9-C10 -62° | 7.66

CN(C)c1cccc(/C=C(/Cl)C2CCNCC2)c1:

1: C1-N2-C4-C5 162°; C7-C8-C9-C10 -135°; C9-C10-C12-C13 -113°; C10 on C12 equatorial | 0.00
2: C1-N2-C4-C5 164°; C7-C8-C9-C10 46°; C9-C10-C12-C13 -115°; C10 on C12 equatorial | 1.55
3: C1-N2-C4-C5 -18°; C7-C8-C9-C10 -49°; C9-C10-C12-C13 -120°; C10 on C12 equatorial | 1.60
4: C1-N2-C4-C5 164°; C7-C8-C9-C10 -47°; C9-C10-C12-C13 115°; C10 on C12 equatorial | 1.68
5: C1-N2-C4-C5 -18°; C7-C8-C9-C10 -84°; C9-C10-C12-C13 120°; C10 on C12 equatorial | 5.28